## Bonds broken and formed (computed, gas phase, 298.15 K, bond dissociation enthalpies in kJ/mol, ±2 kJ/mol)

CC(=O)c1cncc(N(C)C)c1 + chlorine, ClCl → CN(C)c1cncc(Cl)c1 + acetyl chloride, CC(=O)Cl: ΔH -104 kJ/mol
  broken: C-C in CC(=O)c1cncc(N(C)C)c1 410, Cl-Cl in chlorine, ClCl 242
  formed: C-Cl in CN(C)c1cncc(Cl)c1 404, C-Cl in acetyl chloride, CC(=O)Cl 352